Heats of reaction (calculated, isolated molecules, 298.15 K, ±3 kJ/mol)

reaction: type; heat of reaction (kJ/mol)
CP(C)CNC(=O)CC1CC=CCC1 = C=CCC(=O)NCP(C)C + 1,3-butadiene (C=CC=C): reverse of the Diels-Alder reaction with 1,3-butadiene; 165.8
CS(=O)(=O)CNC(=O)CC1CC=CCC1 = C=CCC(=O)NCS(C)(=O)=O + 1,3-butadiene (C=CC=C): reverse of the Diels-Alder reaction with 1,3-butadiene; 170.2
C=CCC(=O)NCc1ccccc1[N+](=O)[O-] + water (O) = C=CCC(=O)NCc1ccccc1 + nitric acid (O[N+](=O)[O-]): reverse of the nitration of the aromatic ring with nitric acid; 124.3
CNC(=O)CCC(C)Cl = C=CCCC(=O)NC + hydrogen chloride (Cl): reverse of the addition of hydrogen chloride to the C=C bond; 76.6
CC(=O)OCNC(=O)CCC1CC=CCC1 = C=CCCC(=O)NCOC(C)=O + 1,3-butadiene (C=CC=C): reverse of the Diels-Alder reaction with 1,3-butadiene; 171.7
CCCCC(=O)NCOc1ccccc1 = C=CCCC(=O)NCOc1ccccc1 + hydrogen ([H][H]): reverse of the hydrogenation of the C=C bond; 123.8
CC(Br)CCNC(=O)CS(C)=O = C=CCCNC(=O)CS(C)=O + hydrogen bromide (Br): reverse of the addition of hydrogen bromide to the C=C bond; 83.5
O=C(CBr)NCC1CC=CCC1 = C=CCNC(=O)CBr + 1,3-butadiene (C=CC=C): reverse of the Diels-Alder reaction with 1,3-butadiene; 171.5
CCCNC(=O)CC#N = C=CCNC(=O)CC#N + hydrogen ([H][H]): reverse of the hydrogenation of the C=C bond; 131.3
C=CC(Cl)NC(=O)CC(=O)O + hydrogen chloride (Cl) = C=CCNC(=O)CC(=O)O + chlorine (ClCl): reverse of the chlorination of a saturated carbon; 125.8
C=CCNC(=O)CC(=O)CCl + hydrogen chloride (Cl) = C=CCNC(=O)CC(C)=O + chlorine (ClCl): reverse of the chlorination of a saturated carbon; 100.0
C=CCC(=O)NCC(C)Cl = C=CCNC(=O)CC=C + hydrogen chloride (Cl): reverse of the addition of hydrogen chloride to the C=C bond; 82.8